## Computed enthalpies of isomers (gas phase, 298.15 K)

### C5H7BrO2 (±0.8 kJ/mol)

isomer,relative enthalpy (kJ/mol)
C[C@@H]1C[C@H](Br)C(=O)O1,4.9
C[C@@H]1C[C@@H](Br)C(=O)O1,0.0

### C20H38N4 (±1.4 kJ/mol)

isomer,relative enthalpy (kJ/mol)
CC(C)[C@@H]1CN[C@@]23NCCCCC[C@H]2[C@H](CN[C@H]2CCCN2)C[C@H]13,83.4
CC(C)[C@@H]1CN[C@@]23NCCCCC[C@H]2[C@@H](CN[C@@H]2CCCN2)C[C@@H]13,16.5
CC(C)[C@@H]1CN[C@@]23NCCCCC[C@H]2[C@@H](CN[C@H]2CCCN2)C[C@@H]13,12.8
CC(C)[C@@H]1CN[C@@]23NCCCCC[C@@H]2[C@@H](CN[C@@H]2CCCN2)C[C@@H]13,0.0

### C14H21FN2O3 (±4 kJ/mol)

isomer,relative enthalpy (kJ/mol)
CC(=O)NC1([C@@H](C)OCc2cc(F)on2)CCCCC1,0.2
CO[C@@]1(CO)CC[C@@H](CCCc2cccnn2)[C@@H](F)O1,0.0